Deprotonation enthalpies, computed (gas phase, 298.15 K, ±0.02 eV)

SC1CCCCOC1

ion formed: atom, deprotonation enthalpy (eV)
[S-]C1CCCCOC1: S, 15.149

SC1CCCNC1

[S-]C1CCCNC1: S, 15.160

SC1CCNC2CC12

[S-]C1CCNC2CC12: S, 15.242
SC1CC[N-]C2CC12: N, 16.610

SC1CCSO1

[S-]C1CCSO1: S, 14.865

SC1CNCCCO1

[S-]C1CNCCCO1: S, 15.082
SC1C[N-]CCCO1: N, 16.446

SC1Cc2n[nH]nc21

SC1Cc2n[n-]nc21: N, 14.709
[S-]C1Cc2n[nH]nc21: S, 14.892